## Calculated conformers (isolated molecules, atoms numbered as in the SMILES, hydrogens last, ±0.004 eV)

### O=C(O)[C@H](F)Nc1ccccc1

| conformer | shape | ΔE (eV) |
| --- | --- | --- |
| 1 | O1-C2-O3-H13 -2°; O1-C2-C4-F5 100°; C2-C4-N6-C7 -172°; C4-N6-C7-C8 177° | 0.000 |
| 2 | O1-C2-O3-H13 1°; O1-C2-C4-F5 -104°; C2-C4-N6-C7 -170°; C4-N6-C7-C8 1° | 0.052 |
| 3 | O1-C2-O3-H13 -172°; O1-C2-C4-F5 156°; C2-C4-N6-C7 -153°; C4-N6-C7-C8 -28° | 0.053 |
| 4 | O1-C2-O3-H13 1°; O1-C2-C4-F5 -1°; C2-C4-N6-C7 56°; C4-N6-C7-C8 -173° | 0.139 |
| 5 | O1-C2-O3-H13 0°; O1-C2-C4-F5 -32°; C2-C4-N6-C7 -155°; C4-N6-C7-C8 158° | 0.146 |

### O=C(O)[C@H](F)Nc1ccco1

| conformer | shape | ΔE (eV) |
| --- | --- | --- |
| 1 | O1-C2-O3-H12 -2°; O1-C2-C4-F5 97°; C2-C4-N6-C7 -176°; C4-N6-C7-C8 -10° | 0.000 |
| 2 | O1-C2-O3-H12 -1°; O1-C2-C4-F5 92°; C2-C4-N6-C7 -178°; C4-N6-C7-C8 -139° | 0.034 |
| 3 | O1-C2-O3-H12 1°; O1-C2-C4-F5 -106°; C2-C4-N6-C7 -170°; C4-N6-C7-C8 -10° | 0.041 |
| 4 | O1-C2-O3-H12 0°; O1-C2-C4-F5 -109°; C2-C4-N6-C7 -170°; C4-N6-C7-C8 -134° | 0.072 |

### O=C(O)[C@H](F)Nc1ccncc1

| conformer | shape | ΔE (eV) |
| --- | --- | --- |
| 1 | O1-C2-O3-H13 -2°; O1-C2-C4-F5 103°; C2-C4-N6-C7 -171°; C4-N6-C7-C8 0° | 0.000 |
| 2 | O1-C2-O3-H13 1°; O1-C2-C4-F5 -104°; C2-C4-N6-C7 -168°; C4-N6-C7-C8 -176° | 0.063 |
| 3 | O1-C2-O3-H13 -172°; O1-C2-C4-F5 155°; C2-C4-N6-C7 -156°; C4-N6-C7-C8 -22° | 0.068 |
| 4 | O1-C2-O3-H13 1°; O1-C2-C4-F5 -1°; C2-C4-N6-C7 57°; C4-N6-C7-C8 2° | 0.142 |

### O=C(O)[C@H](NB(O)O)Oc1ccccc1

| conformer | shape | ΔE (eV) |
| --- | --- | --- |
| 1 | O1-C2-O3-H16 -2°; O1-C2-C4-N5 79°; C2-C4-N5-B6 -67°; C4-N5-B6-O7 -165°; N5-B6-O7-H19 -178°; hydrogen bond O8-H···O1 1.96 Å | 0.000 |
| 2 | O1-C2-O3-H16 0°; O1-C2-C4-N5 -85°; C2-C4-N5-B6 75°; C4-N5-B6-O7 -9°; N5-B6-O7-H19 -19°; hydrogen bond O7-H···O1 2.09 Å | 0.090 |
| 3 | O1-C2-O3-H16 -1°; O1-C2-C4-N5 -124°; C2-C4-N5-B6 119°; C4-N5-B6-O7 -178°; N5-B6-O7-H19 -180° | 0.124 |
| 4 | O1-C2-O3-H16 -1°; O1-C2-C4-N5 71°; C2-C4-N5-B6 156°; C4-N5-B6-O7 -4°; N5-B6-O7-H19 11° | 0.125 |
| 5 | O1-C2-O3-H16 0°; O1-C2-C4-N5 -112°; C2-C4-N5-B6 137°; C4-N5-B6-O7 174°; N5-B6-O7-H19 179° | 0.135 |

### O=C(O)[C@H](NB(O)O)c1ccc(F)cc1

| conformer | shape | ΔE (eV) |
| --- | --- | --- |
| 1 | O1-C2-O3-H16 2°; O1-C2-C4-N5 10°; C2-C4-N5-B6 178°; C4-N5-B6-O7 -174°; N5-B6-O7-H19 -178° | 0.000 |
| 2 | O1-C2-O3-H16 2°; O1-C2-C4-N5 18°; C2-C4-N5-B6 164°; C4-N5-B6-O7 -3°; N5-B6-O7-H19 178° | 0.075 |
| 3 | O1-C2-O3-H16 2°; O1-C2-C4-N5 -84°; C2-C4-N5-B6 72°; C4-N5-B6-O7 -14°; N5-B6-O7-H19 -13°; hydrogen bond O7-H···O1 1.98 Å | 0.079 |
| 4 | O1-C2-O3-H16 0°; O1-C2-C4-N5 -144°; C2-C4-N5-B6 133°; C4-N5-B6-O7 179°; N5-B6-O7-H19 179° | 0.135 |
| 5 | O1-C2-O3-H16 1°; O1-C2-C4-N5 23°; C2-C4-N5-B6 67°; C4-N5-B6-O7 -173°; N5-B6-O7-H19 -179° | 0.138 |

### O=C(O)[C@H](NB(O)O)c1ccccc1

| conformer | shape | ΔE (eV) |
| --- | --- | --- |
| 1 | O1-C2-O3-H15 1°; O1-C2-C4-N5 10°; C2-C4-N5-B6 178°; C4-N5-B6-O7 -173°; N5-B6-O7-H18 -177° | 0.000 |
| 2 | O1-C2-O3-H15 2°; O1-C2-C4-N5 17°; C2-C4-N5-B6 161°; C4-N5-B6-O7 179°; N5-B6-O7-H18 -1° | 0.010 |
| 3 | O1-C2-O3-H15 2°; O1-C2-C4-N5 18°; C2-C4-N5-B6 163°; C4-N5-B6-O7 178°; N5-B6-O7-H18 178° | 0.092 |